Computed electron affinities of radicals (isolated molecules, 298.15 K, from a machine-learned potential, ±0.6 kcal/mol)

radical	anion	electron affinity (kcal/mol)
CN(C)[CH]C(=O)n1ccc(F)c1	CN(C)[CH-]C(=O)n1ccc(F)c1	39.9
O=C(O)[CH]C1C(=O)NC1Cc1ccccc1	O=C(O)[CH-]C1C(=O)NC1Cc1ccccc1	52.0
CSCC(O)[CH]C=O	CSCC(O)[CH-]C=O	56.8
O=C(O)C[C]1C(=O)NC1Cc1ccccc1	O=C(O)C[C-]1C(=O)NC1Cc1ccccc1	58.9
CSCC([O])CC=O	CSCC([O-])CC=O	61.1
O=C(O)CC1C(=O)[N]C1Cc1ccccc1	O=C(O)CC1C(=O)[N-]C1Cc1ccccc1	72.4
[O]C(=O)CC1C(=O)NC1Cc1ccccc1	O=C([O-])CC1C(=O)NC1Cc1ccccc1	88.9